Enthalpies of isomers, computed (isolated molecules, 298.15 K)

C7H14O2S (±0.5 kcal/mol)

isomer,ΔH relative to the lowest isomer listed (kcal/mol)
COC(=O)CCCCSC,0.0
CCC/C=C/CS(C)(=O)=O,20.2
C=CS(=O)(=O)CCC(C)C,24.5
C[C@@H](CC1CC1)S(C)(=O)=O,27.2
C[C@@H](CS(C)(=O)=O)C1CC1,27.5

C7H10O2S (±0.2 kcal/mol)

isomer,ΔH relative to the lowest isomer listed (kcal/mol)
C#CC/C=C\OC[S@@](C)=O,0.0
C#CC/C=C/OC[S@@](C)=O,0.1

C8H9ClO (±0.2 kcal/mol)

isomer,ΔH relative to the lowest isomer listed (kcal/mol)
Cl\C=C/C=C/C=C/[C@@H]1CO1,0.0
Cl/C=C/C=C/C=C/[C@@H]1CO1,0.5
Cl/C=C/C=C\C=C\[C@@H]1CO1,1.9
Cl/C=C/C=C/C=C\[C@@H]1CO1,2.1

C7H10FOP (±0.5 kcal/mol)

isomer,ΔH relative to the lowest isomer listed (kcal/mol)
C=C/C=C(/C(=O)F)P(C)C,0.0
CP(C)c1ccc(CF)o1,3.8
C=C/C=C(\F)C(=O)P(C)C,17.0

C8H15NO (±0.2 kcal/mol)

isomer,ΔH relative to the lowest isomer listed (kcal/mol)
CC[C@@H]1NC(=O)[C@H]1C(C)C,0.0
CC[C@@H]1NC(=O)[C@@H]1C(C)C,2.0

C12H20N4O3S2 (±0.3 kcal/mol)

isomer,ΔH relative to the lowest isomer listed (kcal/mol)
O=S(=O)(Nc1cnsc1)[C@@]12NCCC[C@@H]1CNCCCO2,0.0
O=S(=O)(Nc1cnsc1)[C@@]12NCCC[C@H]1CNCCCO2,3.8

C12H9F3O3 (±0.3 kcal/mol)

isomer,ΔH relative to the lowest isomer listed (kcal/mol)
O=CCC(=O)/C=C(\O)c1ccc(C(F)(F)F)cc1,0.0
O=CCC(=O)/C=C(/O)c1ccc(C(F)(F)F)cc1,12.9

C5H11ClN2 (±0.18 kcal/mol)

isomer,ΔH relative to the lowest isomer listed (kcal/mol)
CN(C)C/N=C/CCl,0.0
CN(C)C/N=C\CCl,3.4